## Bond strengths, calculated (gas phase, 298.15 K, ±2 kJ/mol)

### FC(F)(F)c1cc(Br)on1

bond	radicals formed	bond dissociation enthalpy (kJ/mol)
C-Br	FC(F)(F)c1c[c]on1 + bromine atom, [Br]	356.1
C-C	F[C](F)F + Brc1c[c]no1	458.1
C-F	fluorine atom, [F] + F[C](F)c1cc(Br)on1	502.4
C-H	FC(F)(F)c1[c]c(Br)on1 + hydrogen atom, [H]	517.2

### NC(Cl)COC(F)(F)F

bond	radicals formed	bond dissociation enthalpy (kJ/mol)
C-Cl	N[CH]COC(F)(F)F + chlorine atom, [Cl]	333.1
C-C	N[CH]Cl + [CH2]OC(F)(F)F	363.0
C-N	amino radical, [NH2] + FC(F)(F)OC[CH]Cl	375.9
C-H	N[C](Cl)COC(F)(F)F + hydrogen atom, [H]	395.7
C-O	[CH2]C(N)Cl + [O]C(F)(F)F	405.7
C-H	NC(Cl)[CH]OC(F)(F)F + hydrogen atom, [H]	412.1
C-O	NC(Cl)C[O] + F[C](F)F	434.1
N-H	[NH]C(Cl)COC(F)(F)F + hydrogen atom, [H]	440.4
C-F	NC(Cl)CO[C](F)F + fluorine atom, [F]	536.2

### CC(=O)Nc1cncc(-c2ccccc2)c1

bond	radicals formed	bond dissociation enthalpy (kJ/mol)
C-N	acetyl radical, C[C]=O + [NH]c1cncc(-c2ccccc2)c1	350.2
C-C	methyl radical, [CH3] + O=[C]Nc1cncc(-c2ccccc2)c1	370.1
N-H	CC(=O)[N]c1cncc(-c2ccccc2)c1 + hydrogen atom, [H]	405.8
C-H	[CH2]C(=O)Nc1cncc(-c2ccccc2)c1 + hydrogen atom, [H]	409.6
C-H	CC(=O)Nc1[c]ncc(-c2ccccc2)c1 + hydrogen atom, [H]	444.1
C-H	CC(=O)Nc1cn[c]c(-c2ccccc2)c1 + hydrogen atom, [H]	450.4
C-N	CC([NH])=O + [c]1cncc(-c2ccccc2)c1	460.8
C-H	CC(=O)Nc1cncc(-c2[c]cccc2)c1 + hydrogen atom, [H]	470.4
C-H	CC(=O)Nc1[c]c(-c2ccccc2)cnc1 + hydrogen atom, [H]	471.0
C-H	CC(=O)Nc1cncc(-c2c[c]ccc2)c1 + hydrogen atom, [H]	471.4
C-H	CC(=O)Nc1cncc(-c2cc[c]cc2)c1 + hydrogen atom, [H]	472.6
C-C	CC(=O)Nc1c[c]cnc1 + phenyl radical, [c]1ccccc1	495.5